# Electron affinities of radicals (calculated, gas phase, 298.15 K, ±0.5 kcal/mol)

| radical | anion | electron affinity (kcal/mol) |
| --- | --- | --- |
| [C]#CCC1C=CCCC1N(C)C | [C-]#CCC1C=CCCC1N(C)C | 66.8 |
| [C]#CC1CC=CCC1 | [C-]#CC1CC=CCC1 | 67.6 |
| [C]#CCC1C=CCCC1CCl | [C-]#CCC1C=CCCC1CCl | 72.4 |
| [C]#CC1CCC=CC1Oc1ccccc1 | [C-]#CC1CCC=CC1Oc1ccccc1 | 74.6 |